# Tautomeric equilibria, calculated (gas phase, 298.15 K, ±0.018 eV)

tautomer A: tautomer B | ΔH (A to B) (eV) | ΔG (A to B) (eV)
O=C1CC(S)CN1S: OC1=CC(S)CN1S | 0.891 | 0.915
O=C1CC(S)CN1[N+](=O)[O-]: O=[N+]([O-])N1CC(S)C=C1O | 0.570 | 0.590